**Reaction energies, computed (gas phase, 298.15 K, ±3 kJ/mol)**

reaction	type	heat of reaction (kJ/mol)
COc1csc(N(C)C)n1 + ClCl (chlorine) → CN(C)c1nc(OCCl)cs1 + Cl (hydrogen chloride)	chlorination of a saturated carbon	-129.2
COc1csc(N(C)C)n1 + ClCl (chlorine) → COc1nc(N(C)C)sc1Cl + Cl (hydrogen chloride)	chlorination of the aromatic ring	-99.9
COc1csc(N(C)C)n1 + O[N+](=O)[O-] (nitric acid) → COc1nc(N(C)C)sc1[N+](=O)[O-] + O (water)	nitration of the aromatic ring with nitric acid	-117.0
COc1csc(N(C)C)n1 + ClCl (chlorine) → COc1csc(N(C)CCl)n1 + Cl (hydrogen chloride)	chlorination of a saturated carbon	-132.9
COc1csc(OC)n1 + O[N+](=O)[O-] (nitric acid) → COc1nc(OC)c([N+](=O)[O-])s1 + O (water)	nitration of the aromatic ring with nitric acid	-107.2
COc1csc(OC)n1 + ClCl (chlorine) → COc1csc(OCCl)n1 + Cl (hydrogen chloride)	chlorination of a saturated carbon	-118.1
COc1csc(OC)n1 + ClCl (chlorine) → COc1nc(OC)c(Cl)s1 + Cl (hydrogen chloride)	chlorination of the aromatic ring	-97.8
COc1csc(OC)n1 + ClCl (chlorine) → COc1nc(OCCl)cs1 + Cl (hydrogen chloride)	chlorination of a saturated carbon	-127.1
COc1nc(-c2ccccc2)cs1 + O[N+](=O)[O-] (nitric acid) → COc1nc(-c2ccc([N+](=O)[O-])cc2)cs1 + O (water)	nitration of the aromatic ring with nitric acid	-129.7
COc1nc(-c2ccccc2)cs1 + ClCl (chlorine) → COc1nc(-c2ccccc2Cl)cs1 + Cl (hydrogen chloride)	chlorination of the aromatic ring	-114.3
COc1nc(-c2ccccc2)cs1 + O[N+](=O)[O-] (nitric acid) → COc1nc(-c2cccc([N+](=O)[O-])c2)cs1 + O (water)	nitration of the aromatic ring with nitric acid	-129.5
COc1nc(-c2ccccc2)cs1 + ClCl (chlorine) → COc1nc(-c2ccccc2)c(Cl)s1 + Cl (hydrogen chloride)	chlorination of the aromatic ring	-98.7
COc1nc(Br)cs1 + ClCl (chlorine) → COc1nc(Br)c(Cl)s1 + Cl (hydrogen chloride)	chlorination of the aromatic ring	-100.2
COc1nc(Br)cs1 + Cl (hydrogen chloride) → COc1nc(Cl)cs1 + Br (hydrogen bromide)	exchange of bromine for chlorine	4.0
COc1nc(Br)cs1 + O[N+](=O)[O-] (nitric acid) → COc1nc(Br)c([N+](=O)[O-])s1 + O (water)	nitration of the aromatic ring with nitric acid	-92.9
COc1nc(Br)cs1 + ClCl (chlorine) → ClCOc1nc(Br)cs1 + Cl (hydrogen chloride)	chlorination of a saturated carbon	-116.5
COc1nc(C(=O)O)cs1 + ClCl (chlorine) → COc1nc(C(=O)O)c(Cl)s1 + Cl (hydrogen chloride)	chlorination of the aromatic ring	-92.2
COc1nc(C(=O)O)cs1 → COc1nccs1 + O=C=O (carbon dioxide)	loss of carbon dioxide	-19.0
COc1nc(C(=O)O)cs1 + O[N+](=O)[O-] (nitric acid) → COc1nc(C(=O)O)c([N+](=O)[O-])s1 + O (water)	nitration of the aromatic ring with nitric acid	-72.4
COc1nc(C(=O)O)cs1 + C (methane) → COc1nc(C)cs1 + O=CO (formic acid)	exchange of groups with methane	30.7
COc1nc(C(C)C)cs1 + ClCl (chlorine) → COc1nc(C(C)CCl)cs1 + Cl (hydrogen chloride)	chlorination of a saturated carbon	-121.2
COc1nc(C(C)C)cs1 + C (methane) → CC (ethane) + CCc1csc(OC)n1	exchange of groups with methane	18.1
COc1nc(C(C)C)cs1 + ClCl (chlorine) → CC(C)c1csc(OCCl)n1 + Cl (hydrogen chloride)	chlorination of a saturated carbon	-119.7
COc1nc(C(C)C)cs1 + ClCl (chlorine) → COc1nc(C(C)C)c(Cl)s1 + Cl (hydrogen chloride)	chlorination of the aromatic ring	-105.4
COc1nc(C)cs1 + O[N+](=O)[O-] (nitric acid) → COc1nc(C)c([N+](=O)[O-])s1 + O (water)	nitration of the aromatic ring with nitric acid	-110.0
COc1nc(C)cs1 + ClCl (chlorine) → COc1nc(CCl)cs1 + Cl (hydrogen chloride)	chlorination of a saturated carbon	-109.4
COc1nc(C)cs1 + ClCl (chlorine) → Cc1csc(OCCl)n1 + Cl (hydrogen chloride)	chlorination of a saturated carbon	-119.2
COc1nc(C2CC2)cs1 + O[N+](=O)[O-] (nitric acid) → COc1nc(C2CC2)c([N+](=O)[O-])s1 + O (water)	nitration of the aromatic ring with nitric acid	-119.3
COc1nc(C2CC2)cs1 + [H][H] (hydrogen) → CCCc1csc(OC)n1	opening of the three-membered ring with hydrogen	-154.7
COc1nc(C2CC2)cs1 + ClCl (chlorine) → COc1nc(C2CC2)c(Cl)s1 + Cl (hydrogen chloride)	chlorination of the aromatic ring	-112.5
COc1nc(C2CC2)cs1 + ClCl (chlorine) → COc1nc(C2(Cl)CC2)cs1 + Cl (hydrogen chloride)	chlorination of a saturated carbon	-117.0
COc1nc(CO)cs1 + C (methane) → CO (methanol) + COc1nc(C)cs1	exchange of groups with methane	19.9
COc1nc(CO)cs1 + ClCl (chlorine) → COc1nc(C(O)Cl)cs1 + Cl (hydrogen chloride)	chlorination of a saturated carbon	-138.5
COc1nc(CO)cs1 + ClCl (chlorine) → OCc1csc(OCCl)n1 + Cl (hydrogen chloride)	chlorination of a saturated carbon	-117.7
COc1nc(CO)cs1 + O[N+](=O)[O-] (nitric acid) → COc1nc(CO)c([N+](=O)[O-])s1 + O (water)	nitration of the aromatic ring with nitric acid	-108.2
COc1nc(Cc2ccccc2)cs1 + O[N+](=O)[O-] (nitric acid) → COc1nc(Cc2ccc([N+](=O)[O-])cc2)cs1 + O (water)	nitration of the aromatic ring with nitric acid	-127.7
COc1nc(Cc2ccccc2)cs1 + ClCl (chlorine) → COc1nc(C(Cl)c2ccccc2)cs1 + Cl (hydrogen chloride)	chlorination of a saturated carbon	-115.5
COc1nc(Cc2ccccc2)cs1 + ClCl (chlorine) → COc1nc(Cc2cccc(Cl)c2)cs1 + Cl (hydrogen chloride)	chlorination of the aromatic ring	-121.8
COc1nc(Cc2ccccc2)cs1 + O[N+](=O)[O-] (nitric acid) → COc1nc(Cc2cccc([N+](=O)[O-])c2)cs1 + O (water)	nitration of the aromatic ring with nitric acid	-128.3
COc1nc(F)cs1 + O[N+](=O)[O-] (nitric acid) → COc1nc(F)c([N+](=O)[O-])s1 + O (water)	nitration of the aromatic ring with nitric acid	-93.7
COc1nc(F)cs1 + ClCl (chlorine) → Fc1csc(OCCl)n1 + Cl (hydrogen chloride)	chlorination of a saturated carbon	-116.4
COc1nc(F)cs1 + ClCl (chlorine) → COc1nc(F)c(Cl)s1 + Cl (hydrogen chloride)	chlorination of the aromatic ring	-95.1
COc1nc(N)cs1 + ClCl (chlorine) → Nc1csc(OCCl)n1 + Cl (hydrogen chloride)	chlorination of a saturated carbon	-119.7
COc1nc(N)cs1 + O[N+](=O)[O-] (nitric acid) → COc1nc(N)c([N+](=O)[O-])s1 + O (water)	nitration of the aromatic ring with nitric acid	-143.3
COc1nc(N)cs1 + ClCl (chlorine) → COc1nc(N)c(Cl)s1 + Cl (hydrogen chloride)	chlorination of the aromatic ring	-107.9